Enthalpies of isomers, calculated (gas phase, 298.15 K):

C8H11ClO2 (±0.5 kcal/mol):

isomer	relative enthalpy (kcal/mol)
C=CC(C=C)OC(=O)CCCl	10.3
C=C[C@H](Cl)C[C@H](C=C)C(=O)O	0.0

C13H15N5O2 (±0.9 kcal/mol):

isomer	relative enthalpy (kcal/mol)
COc1nncn1CC(=O)[C@H]1NCNc2ccccc21	36.8
O=C(c1cncc2ocnc12)N1CN[C@H]2NCCC[C@H]21	14.4
N[C@H](O[C@@H]1CCc2cccnc2N1)c1cnc(O)cn1	0.0

C9H8FNO2 (±0.6 kcal/mol):

isomer	relative enthalpy (kcal/mol)
O=[N+]([O-])c1ccc(C/C=C\F)cc1	55.8
O=[N+]([O-])/C=C/Cc1ccc(F)cc1	55.0
O=[N+]([O-])c1ccc(/C=C/CF)cc1	54.4
C/C(=C\[N+](=O)[O-])c1ccc(F)cc1	53.4
O=C(COc1ccccc1)/N=C/F	0.0

C8H8N2O4 (±0.6 kcal/mol):

isomer	relative enthalpy (kcal/mol)
Cc1cc(O)c([N+](=O)[O-])c(/C=N/O)c1	110.5
COC(=O)c1ccc(C(=O)OC)nn1	39.5
CC(=O)Oc1ccc(OC(C)=O)nn1	29.5
COC(=O)C(=O)c1cccn1C(N)=O	8.4
NCc1cc(C(=O)OC(=O)O)ccn1	0.0

C11H20ClN (±0.6 kcal/mol):

isomer	relative enthalpy (kcal/mol)
CC(C)[C@H]1CC[C@H](Cl)CC[C@@H]2N[C@@H]21	13.0
C=C[C@]1(Cl)C[C@H](C)CCC[C@@H](N)C1	7.7
CN1CC[C@H]2CC[C@H](Cl)CCC[C@@H]21	0.0

C14H16N2 (±0.7 kcal/mol):

isomer	relative enthalpy (kcal/mol)
CN(C)/C=C(/c1ccc(C#N)cc1)C1CC1	40.8
CN(C)/C(=C/c1ccc(C#N)cc1)C1CC1	38.3
N#Cc1ccc([C@H]2CCC=C[C@@H]2CN)cc1	6.1
N#CC[C@H]1CCC=C[C@@H]1c1ccc(N)cc1	0.0

C7H12N2O2 (±0.2 kcal/mol):

isomer	relative enthalpy (kcal/mol)
C=C(C)/C=N\OC(=O)CCN	4.5
C=C(C)/C=N/OC(=O)CCN	0.0

C5H8S (±0.3 kcal/mol):

isomer	relative enthalpy (kcal/mol)
C=CCCC=S	11.0
CC(=S)C1CC1	8.0
C=C(C)C(C)=S	0.0